Computed geometry (isolated molecules, Å, at the energy minimum):

39
C14H19N3O2S
C -0.384 4.272 0.285
C 0.347 -0.835 1.118
C -0.267 2.920 -1.665
H 2.661 -3.457 1.422
H -0.118 -1.538 4.262
H -2.129 0.042 0.165
H 0.857 0.015 0.664
O 0.567 -2.600 2.623
C 2.104 -2.751 0.803
C -0.593 -1.463 0.090
C 1.194 -3.507 -0.146
H -1.419 -0.077 2.192
H 0.640 0.262 -2.791
C -0.679 1.868 -0.810
C -1.509 -0.438 -0.589
S 0.288 -2.371 -1.215
C -0.088 2.646 -3.132
H 0.118 0.362 2.897
C -0.116 4.149 -1.084
H 0.482 -4.121 0.404
O -0.827 1.500 -3.507
N -0.963 2.057 0.481
H 2.825 -2.167 0.227
H 2.081 -1.232 2.299
H 0.180 5.012 -1.666
C -0.415 -0.441 2.390
H -0.274 5.215 0.800
H 1.765 -4.153 -0.810
H -0.467 3.474 -3.726
H -1.242 -2.189 0.590
C 1.350 -1.819 1.726
H -1.355 -2.250 3.218
H -2.161 -0.965 -1.290
N -0.820 0.608 -1.322
C -0.442 0.410 -2.706
H 0.972 2.503 -3.372
H -0.953 -0.472 -3.082
N -0.811 3.265 1.028
C -0.397 -1.731 3.225
SMILES: c1cc2c(nn1)N(C[C@H]1SCC[C@@H]3OCC[C@H]13)COC2